Effects of one substituent (computed, isolated molecules, 298.15 K, from a machine-learned potential, ±2 kJ/mol)

**Bond dissociation enthalpy**

substituent: molecule, product, bond dissociation enthalpy (kJ/mol)
- acetoxy: CC(=O)OCOC(=O)C(O)Br, CC(=O)OCOC(=O)[CH]Br + [OH], 382.0
- nitro: O=C(OC[N+](=O)[O-])C(O)Br, O=C([CH]Br)OC[N+](=O)[O-] + [OH], 378.3
- methyl: CCOC(=O)C(O)Br, CCOC(=O)[CH]Br + [OH], 387.0
- acetamido: CC(=O)NCOC(=O)C(O)Br, CC(=O)NCOC(=O)[CH]Br + [OH], 382.2
- cyclopropyl: O=C(OCC1CC1)C(O)Br, O=C([CH]Br)OCC1CC1 + [OH], 387.3

**Deprotonation enthalpy**

substituent: molecule, product, deprotonation enthalpy (kJ/mol)
- acetyl: C=CC(OC(=O)CC(C)=O)c1ccc(Cl)cc1, C=CC(OC(=O)[CH-]C(C)=O)c1ccc(Cl)cc1, 1411.7
- tert-butyl: C=CC(OC(=O)CC(C)(C)C)c1ccc(Cl)cc1, C=CC(OC(=O)[CH-]C(C)(C)C)c1ccc(Cl)cc1, 1514.8
- bromo: C=CC(OC(=O)CBr)c1ccc(Cl)cc1, C=CC(OC(=O)[CH-]Br)c1ccc(Cl)cc1, 1478.5
- 2-hydroxyethyl: C=CC(OC(=O)CCCO)c1ccc(Cl)cc1, C=CC(OC(=O)[CH-]CCO)c1ccc(Cl)cc1, 1497.9
- trifluoromethyl: C=CC(OC(=O)CC(F)(F)F)c1ccc(Cl)cc1, C=CC(OC(=O)[CH-]C(F)(F)F)c1ccc(Cl)cc1, 1442.0

**Proton affinity**

substituent: molecule, product, proton affinity (kJ/mol)
- nitro: COC(=O)CC(=O)N(C)C[N+](=O)[O-], COC(=O)CC(=[OH+])N(C)C[N+](=O)[O-], 895.1
- ethynyl: C#CCN(C)C(=O)CC(=O)OC, C#CCN(C)C(=[OH+])CC(=O)OC, 941.5
- mercapto: COC(=O)CC(=O)N(C)CS, COC(=O)CC(=[OH+])N(C)CS, 930.2
- methyl: CCN(C)C(=O)CC(=O)OC, CCN(C)C(=[OH+])CC(=O)OC, 951.6
- carboxy: COC(=O)CC(=O)N(C)CC(=O)O, COC(=O)CC(=[OH+])N(C)CC(=O)O, 937.7